Enthalpies of isomers (computed, isolated molecules, 298.15 K):

C12H11NO (±0.03 eV)

isomer	ΔH relative to the lowest isomer listed (eV)
Cc1ccc2ccccc2c1C(N)=O	0.000
CC(=O)c1cc(C#N)cc(C2CC2)c1	1.845
C/C(=C\c1ccc(C#N)cc1)[C@H]1CO1	2.771
N=C(Cc1ccccc1)c1ccco1	1.774
O=Cc1ccc2c(C3CC3)c[nH]c2c1	1.725
C=Cc1ccc2ccc(CO)cc2n1	1.364
OCc1cccnc1-c1ccccc1	1.188
Nc1cccc(/C=C/c2ccco2)c1	1.739

C4H4F3NO2 (±0.009 eV)

isomer	ΔH relative to the lowest isomer listed (eV)
O/C=C\C=N/OC(F)(F)F	0.220
O/C=C/C=N/OC(F)(F)F	0.177
O/C=C/C=N\OC(F)(F)F	0.165
O/C=C\C=N\OC(F)(F)F	0.000

C9H9NO3 (±0.01 eV)

isomer	ΔH relative to the lowest isomer listed (eV)
O=[N+]([O-])[C@H]1O[C@H]1Cc1ccccc1	0.039
O=[N+]([O-])[C@H]1O[C@@H]1Cc1ccccc1	0.000

C8H16O2S (±0.009 eV)

isomer	ΔH relative to the lowest isomer listed (eV)
CC(C)C/C=C/CS(C)(=O)=O	0.000
CC(C)C/C=C\CS(C)(=O)=O	0.046

C10H12O3S (±0.01 eV)

isomer	ΔH relative to the lowest isomer listed (eV)
O=C(/C=C/[C@H](O)c1cccs1)CCO	0.000
O=C(/C=C\[C@H](O)c1cccs1)CCO	0.033

C7H9FO2 (±0.009 eV)

isomer	ΔH relative to the lowest isomer listed (eV)
CC(=O)O/C=C/C=C\CF	0.072
CC(=O)O/C=C/C=C/CF	0.003
CC(=O)O/C=C\C=C/CF	0.074
CC(=O)O/C=C\C=C\CF	0.000

C7H10F3NO2 (±0.02 eV)

isomer	ΔH relative to the lowest isomer listed (eV)
CC(=O)CCC(=O)NCC(F)(F)F	0.000
C=CCCC(=O)NCOC(F)(F)F	0.909
C=CC/N=C(\COC(F)(F)F)OC	2.194
C=CCCNC(=O)COC(F)(F)F	0.960
CO/C(CC(F)(F)F)=N/CC(C)=O	1.216
CC(=O)N[C@H](CC=O)CC(F)(F)F	0.238

C5H6O2 (±0.014 eV)

isomer	ΔH relative to the lowest isomer listed (eV)
C#C[C@H](O)C(C)=O	0.358
C=CC(=C=O)CO	0.000
C#CC/C(O)=C/O	0.767
C#CC[C@H](O)C=O	0.498
C#C[C@H](O)CC=O	0.616